Bond strengths (calculated, gas phase, 298.15 K, some bonds left out, ±2 kJ/mol):

**CCN=CCC(=O)OC**

{"bond": "C-H", "radicals_formed": "[CH2]CN=CCC(=O)OC + [H]", "bond_dissociation_enthalpy_kj_per_mol": 428.1}
{"bond": "C-O", "radicals_formed": "CCN=CC[C]=O + C[O]", "bond_dissociation_enthalpy_kj_per_mol": 420.0}
{"bond": "C-H", "radicals_formed": "[CH2]OC(=O)CC=NCC + [H]", "bond_dissociation_enthalpy_kj_per_mol": 416.6}
{"bond": "C-H", "radicals_formed": "CCN=[C]CC(=O)OC + [H]", "bond_dissociation_enthalpy_kj_per_mol": 411.9}
{"bond": "C-O", "radicals_formed": "CCN=CCC([O])=O + [CH3]", "bond_dissociation_enthalpy_kj_per_mol": 369.8}
{"bond": "C-H", "radicals_formed": "CCN=C[CH]C(=O)OC + [H]", "bond_dissociation_enthalpy_kj_per_mol": 359.2}
{"bond": "C-H", "radicals_formed": "C[CH]N=CCC(=O)OC + [H]", "bond_dissociation_enthalpy_kj_per_mol": 359.1}
{"bond": "C-C", "radicals_formed": "[CH]=NCC + [CH2]C(=O)OC", "bond_dissociation_enthalpy_kj_per_mol": 357.9}
{"bond": "C-C", "radicals_formed": "[CH2]C=NCC + CO[C]=O", "bond_dissociation_enthalpy_kj_per_mol": 342.7}
{"bond": "C-C", "radicals_formed": "[CH3] + [CH2]N=CCC(=O)OC", "bond_dissociation_enthalpy_kj_per_mol": 329.6}
{"bond": "C-N", "radicals_formed": "[CH2]C + COC(=O)CC=[N]", "bond_dissociation_enthalpy_kj_per_mol": 317.3}

**CCCCCO[N+](=O)[O-]**

{"bond": "C-H", "radicals_formed": "[CH2]CCCCO[N+](=O)[O-] + [H]", "bond_dissociation_enthalpy_kj_per_mol": 424.8}
{"bond": "C-H", "radicals_formed": "CCC[CH]CO[N+](=O)[O-] + [H]", "bond_dissociation_enthalpy_kj_per_mol": 417.4}
{"bond": "C-H", "radicals_formed": "CC[CH]CCO[N+](=O)[O-] + [H]", "bond_dissociation_enthalpy_kj_per_mol": 415.6}
{"bond": "C-H", "radicals_formed": "C[CH]CCCO[N+](=O)[O-] + [H]", "bond_dissociation_enthalpy_kj_per_mol": 413.6}
{"bond": "C-C", "radicals_formed": "[CH2]CCC + [CH2]O[N+](=O)[O-]", "bond_dissociation_enthalpy_kj_per_mol": 378.5}
{"bond": "C-C", "radicals_formed": "[CH2]CC + [CH2]CO[N+](=O)[O-]", "bond_dissociation_enthalpy_kj_per_mol": 377.6}
{"bond": "C-C", "radicals_formed": "[CH3] + [CH2]CCCO[N+](=O)[O-]", "bond_dissociation_enthalpy_kj_per_mol": 374.5}
{"bond": "C-C", "radicals_formed": "[CH2]C + [CH2]CCO[N+](=O)[O-]", "bond_dissociation_enthalpy_kj_per_mol": 372.7}
{"bond": "C-O", "radicals_formed": "[CH2]CCCC + [O][N+](=O)[O-]", "bond_dissociation_enthalpy_kj_per_mol": 350.1}
{"bond": "N-O", "radicals_formed": "CCCCC[O] + O=[N+][O-]", "bond_dissociation_enthalpy_kj_per_mol": 174.8}